**Geometry, computed (isolated molecules, Å, at the energy minimum)**

29
C15H13N
H -2.73 1.44 2.71
H -1.26 1.76 -3.01
C -1.00 1.24 -0.22
H 1.99 -4.63 1.62
C 3.28 -2.45 -0.62
C -2.40 1.67 1.71
H 3.92 -4.37 0.09
C -1.55 2.30 -0.95
C -2.96 2.72 1.00
C 2.32 -1.45 -0.53
H -0.64 -0.73 2.44
H 2.44 -0.54 -1.11
H -3.00 3.85 -0.83
C 1.12 -2.75 1.10
H 0.37 0.27 -1.51
H -3.73 3.32 1.46
C -2.54 3.03 -0.31
C 2.09 -3.74 1.01
C -1.09 2.60 -2.34
C 0.22 -0.53 0.44
H -1.61 3.47 -2.74
C 3.17 -3.60 0.15
N 0.00 0.37 -0.58
H -0.02 2.82 -2.36
H 0.27 -2.87 1.75
C 1.23 -1.58 0.33
C -0.62 -0.22 1.49
H 4.12 -2.32 -1.29
C -1.40 0.91 1.09

Structure: Cc1cccc2cc(-c3ccccc3)[nH]c12

44
C13H21FN5O2PS
C 1.64 1.63 -0.06
H -1.35 0.53 -2.32
N -3.83 -2.43 0.16
H 1.32 -0.57 0.12
C -4.14 -1.15 -0.21
H -1.59 -0.66 1.73
C 0.51 -2.45 4.26
H 0.41 -2.97 5.22
N -3.16 -0.55 -0.84
H 4.41 1.79 -4.30
H 0.71 -3.19 3.48
S 0.54 0.38 2.19
C -0.33 0.88 -0.45
H -1.26 0.94 0.11
H -0.25 -1.82 1.62
H 0.50 3.91 -2.05
C 0.87 0.38 0.42
H 0.19 2.34 -2.78
H 2.80 3.46 -1.72
H -3.10 -2.50 3.13
C 0.73 2.85 -1.97
H 2.45 3.13 -4.15
C -0.65 -0.98 2.19
C 0.37 2.28 -0.60
H -1.72 -3.55 2.75
H 3.38 1.17 -1.05
C -2.15 -2.89 3.51
O 4.10 2.08 -3.44
H -2.36 -3.46 4.41
C -0.89 -1.33 -1.39
H -0.07 2.99 0.09
N -2.62 -2.64 -0.26
C -0.55 0.08 -1.73
F 2.33 2.32 0.93
H 2.18 1.39 -3.85
O -0.17 -2.28 -1.45
N -2.23 -1.51 -0.85
H 1.36 -1.77 4.32
C 2.24 2.59 -2.09
H 0.37 0.04 -2.32
H -5.09 -0.69 -0.00
N 2.42 1.42 -1.22
C 2.70 2.29 -3.49
P -1.02 -1.50 3.92

Structure: CP(C)CS[C@H]1[C@H](CC(=O)n2ncnn2)[C@@H]2C[C@H](CO)N[C@@]21F